Enthalpies of isomers (calculated, gas phase, 298.15 K)

**C10H20SSi (±0.2 kcal/mol)**

{"isomer": "C[Si](C)(C)[C@H]1C[C@@H]2CCS[C@@H]2C1", "enthalpy_above_the_lowest_of_these_kcal_per_mol": 0.0}
{"isomer": "C[Si](C)(C)[C@H]1C[C@H]2CCS[C@H]2C1", "enthalpy_above_the_lowest_of_these_kcal_per_mol": 0.5}
{"isomer": "C[Si](C)(C)[C@H]1C[C@@H]2CCS[C@H]2C1", "enthalpy_above_the_lowest_of_these_kcal_per_mol": 7.4}
{"isomer": "C[Si](C)(C)[C@H]1C[C@H]2CCS[C@@H]2C1", "enthalpy_above_the_lowest_of_these_kcal_per_mol": 7.5}

**C12H14O2 (±0.2 kcal/mol)**

{"isomer": "C[C@H]1C[C@@H](Cc2ccccc2)C(=O)O1", "enthalpy_above_the_lowest_of_these_kcal_per_mol": 0.0}
{"isomer": "C[C@H]1C[C@H](Cc2ccccc2)C(=O)O1", "enthalpy_above_the_lowest_of_these_kcal_per_mol": 0.1}

**C7H9F3NO3P (±0.2 kcal/mol)**

{"isomer": "CP(C)[C@H]1C(=O)NC(=O)[C@@H]1OC(F)(F)F", "enthalpy_above_the_lowest_of_these_kcal_per_mol": 0.0}
{"isomer": "CP(C)[C@H]1C(=O)NC(=O)[C@H]1OC(F)(F)F", "enthalpy_above_the_lowest_of_these_kcal_per_mol": 0.1}

**C4H11ClO2Si (±0.18 kcal/mol)**

{"isomer": "O[C@H](C[SiH3])[C@H](O)CCl", "enthalpy_above_the_lowest_of_these_kcal_per_mol": 0.0}
{"isomer": "O[C@@H](CCl)[C@H](O)C[SiH3]", "enthalpy_above_the_lowest_of_these_kcal_per_mol": 0.1}

**C8H13BO3 (±0.5 kcal/mol)**

{"isomer": "C=C(C)[C@H]1CC[C@H](B(O)O)C1=O", "enthalpy_above_the_lowest_of_these_kcal_per_mol": 0.0}
{"isomer": "O=C(/C=C/C1CCC1)CB(O)O", "enthalpy_above_the_lowest_of_these_kcal_per_mol": 19.9}

**C8H16O3S (±0.2 kcal/mol)**

{"isomer": "CC(C)(C)C/C(O)=C/S(C)(=O)=O", "enthalpy_above_the_lowest_of_these_kcal_per_mol": 0.0}
{"isomer": "CC(C)(C)C/C(O)=C\\S(C)(=O)=O", "enthalpy_above_the_lowest_of_these_kcal_per_mol": 7.5}

**C7H9F3 (±0.2 kcal/mol)**

{"isomer": "C=C(C)C/C=C/C(F)(F)F", "enthalpy_above_the_lowest_of_these_kcal_per_mol": 0.0}
{"isomer": "C=C(C)C/C=C\\C(F)(F)F", "enthalpy_above_the_lowest_of_these_kcal_per_mol": 2.0}

**C9H16N2O2 (±0.2 kcal/mol)**

{"isomer": "C=C[C@H](O/C=C\\NC(C)=O)N(C)C", "enthalpy_above_the_lowest_of_these_kcal_per_mol": 0.0}
{"isomer": "C=C[C@H](O/C=C/NC(C)=O)N(C)C", "enthalpy_above_the_lowest_of_these_kcal_per_mol": 3.7}